Computed bond strengths (isolated molecules, 298.15 K, from a machine-learned potential, ±0.02 eV):

O=C=NCC1CO1:

bond: radicals formed; bond dissociation enthalpy (eV)
C-N: [N]=C=O + [CH2]C1CO1; 3.874
C-C: [CH2]N=C=O + [CH]1CO1; 3.911
C-H: O=C=N[CH]C1CO1 + [H] (hydrogen atom); 3.928
C-H: O=C=NC[C]1CO1 + [H] (hydrogen atom); 4.473
C-H: O=C=NCC1[CH]O1 + [H] (hydrogen atom); 4.535

O=C=NCCC(=O)O:

C-C: [CH2]N=C=O + [CH2]C(=O)O; 3.494
C-N: [N]=C=O + [CH2]CC(=O)O; 3.987
C-C: [CH2]CN=C=O + O=[C]O; 4.079
C-H: O=C=N[CH]CC(=O)O + [H] (hydrogen atom); 4.082
C-H: O=C=NC[CH]C(=O)O + [H] (hydrogen atom); 4.192
C-O: O=[C]CCN=C=O + [OH] (hydroxyl radical); 4.788
O-H: [O]C(=O)CCN=C=O + [H] (hydrogen atom); 4.825

O=C=NCCl:

C-Cl: [CH2]N=C=O + [Cl] (chlorine atom); 3.309
C-N: [N]=C=O + [CH2]Cl; 3.818
C-H: O=C=N[CH]Cl + [H] (hydrogen atom); 3.986

O=C=NCOC(F)(F)F:

C-N: [N]=C=O + [CH2]OC(F)(F)F; 3.955
C-O: [CH2]N=C=O + [O]C(F)(F)F; 3.967
C-H: O=C=N[CH]OC(F)(F)F + [H] (hydrogen atom); 4.094
C-O: [O]CN=C=O + F[C](F)F; 4.384
C-F: O=C=NCO[C](F)F + [F] (fluorine atom); 5.538